Conformers (calculated, isolated molecules, atoms numbered as in the SMILES, hydrogens last, ±0.4 kJ/mol)

CC(=O)C/C=C/C=C\S(C)(=O)=O

conformer: shape | ΔE (kJ/mol)
- 1: C1-C2-C4-C5 174°; C2-C4-C5-C6 -128°; C5-C6-C7-C8 -178°; C7-C8-S9-C10 97° | 0.0
- 2: C1-C2-C4-C5 -163°; C2-C4-C5-C6 134°; C5-C6-C7-C8 -177°; C7-C8-S9-C10 92° | 0.7
- 3: C1-C2-C4-C5 -89°; C2-C4-C5-C6 112°; C5-C6-C7-C8 180°; C7-C8-S9-C10 98° | 0.9
- 4: C1-C2-C4-C5 89°; C2-C4-C5-C6 -112°; C5-C6-C7-C8 -179°; C7-C8-S9-C10 104° | 1.9
- 5: C1-C2-C4-C5 83°; C2-C4-C5-C6 4°; C5-C6-C7-C8 -179°; C7-C8-S9-C10 77° | 4.4

C[S@@](=O)[P@@H]Cc1ccco1

- 1: C1-S2-P4-C5 -156°; S2-P4-C5-C6 -75°; P4-C5-C6-C7 101° | 0.0
- 2: C1-S2-P4-C5 -161°; S2-P4-C5-C6 159°; P4-C5-C6-C7 -105° | 3.4
- 3: C1-S2-P4-C5 98°; S2-P4-C5-C6 -78°; P4-C5-C6-C7 -89° | 11.7
- 4: C1-S2-P4-C5 89°; S2-P4-C5-C6 64°; P4-C5-C6-C7 -104° | 16.0

C=C(CO/C=C/c1ccc(C#N)cc1)OC

- 1: C1-C2-C3-O4 13°; C2-C3-O4-C5 80°; C3-O4-C5-C6 -5°; C5-C6-C7-C8 6°; C1-C2-O15-C16 3° | 0.0
- 2: C1-C2-C3-O4 112°; C2-C3-O4-C5 178°; C3-O4-C5-C6 0°; C5-C6-C7-C8 163°; C1-C2-O15-C16 -3° | 0.7
- 3: C1-C2-C3-O4 4°; C2-C3-O4-C5 77°; C3-O4-C5-C6 -170°; C5-C6-C7-C8 18°; C1-C2-O15-C16 1° | 1.6
- 4: C1-C2-C3-O4 137°; C2-C3-O4-C5 -70°; C3-O4-C5-C6 -2°; C5-C6-C7-C8 -21°; C1-C2-O15-C16 -3° | 2.3
- 5: C1-C2-C3-O4 -117°; C2-C3-O4-C5 67°; C3-O4-C5-C6 -180°; C5-C6-C7-C8 166°; C1-C2-O15-C16 2° | 3.4

C=C(CO/C=C\c1ccc(C#N)cc1)OC

- 1: C1-C2-C3-O4 111°; C2-C3-O4-C5 86°; C3-O4-C5-C6 -173°; C5-C6-C7-C8 -180°; C1-C2-O15-C16 -4° | 0.0
- 2: C1-C2-C3-O4 -118°; C2-C3-O4-C5 68°; C3-O4-C5-C6 -176°; C5-C6-C7-C8 0°; C1-C2-O15-C16 3° | 0.3
- 3: C1-C2-C3-O4 119°; C2-C3-O4-C5 -70°; C3-O4-C5-C6 176°; C5-C6-C7-C8 -4°; C1-C2-O15-C16 -2° | 0.3
- 4: C1-C2-C3-O4 -5°; C2-C3-O4-C5 168°; C3-O4-C5-C6 173°; C5-C6-C7-C8 175°; C1-C2-O15-C16 0° | 2.5
- 5: C1-C2-C3-O4 -116°; C2-C3-O4-C5 175°; C3-O4-C5-C6 173°; C5-C6-C7-C8 -1°; C1-C2-O15-C16 3° | 3.7

c1nnc2c(n1)[C@@]1(CN[C@@]34CCCC[C@@H]3CCOC4)CCN[C@@H]1C2

- 1: C5-C7-C8-N9 -179°; C7-C8-N9-C10 -172°; C8-N9-C10-C11 -164°; N9 on C10 axial; C19 on C10 equatorial; C16 on C15 axial; N9 on C10 equatorial; C11 on C10 axial; C14 on C15 equatorial; hydrogen bond N9-H···N22 2.20 Å | 0.0
- 2: C5-C7-C8-N9 74°; C7-C8-N9-C10 177°; C8-N9-C10-C11 -179°; N9 on C10 axial; C19 on C10 equatorial; C16 on C15 axial; N9 on C10 equatorial; C11 on C10 axial; C14 on C15 equatorial | 1.1
- 3: C5-C7-C8-N9 -57°; C7-C8-N9-C10 152°; C8-N9-C10-C11 170°; N9 on C10 axial; C19 on C10 equatorial; C16 on C15 axial; N9 on C10 equatorial; C11 on C10 axial; C14 on C15 equatorial | 1.7
- 4: C5-C7-C8-N9 55°; C7-C8-N9-C10 165°; C8-N9-C10-C11 55°; N9 on C10 axial; C19 on C10 equatorial; C16 on C15 axial; N9 on C10 equatorial; C11 on C10 axial; C14 on C15 equatorial | 3.9
- 5: C5-C7-C8-N9 -39°; C7-C8-N9-C10 -157°; C8-N9-C10-C11 -166°; N9 on C10 axial; C19 on C10 equatorial; C16 on C15 axial; N9 on C10 equatorial; C11 on C10 axial; C14 on C15 equatorial | 5.7

c1nnc2c(n1)[C@@]1(CN[C@@]34CCCC[C@@H]3CCOC4)CCN[C@H]1C2

- 1: C5-C7-C8-N9 -54°; C7-C8-N9-C10 -164°; C8-N9-C10-C11 -162°; N9 on C10 axial; C19 on C10 equatorial; C16 on C15 axial; N9 on C10 equatorial; C11 on C10 axial; C14 on C15 equatorial | 0.0
- 2: C5-C7-C8-N9 -59°; C7-C8-N9-C10 147°; C8-N9-C10-C11 48°; N9 on C10 axial; C19 on C10 equatorial; C16 on C15 axial; N9 on C10 equatorial; C11 on C10 axial; C14 on C15 equatorial | 1.0
- 3: C5-C7-C8-N9 74°; C7-C8-N9-C10 -179°; C8-N9-C10-C11 -74°; N9 on C10 equatorial; C19 on C10 axial; C16 on C15 equatorial; N9 on C10 axial; C11 on C10 equatorial; C14 on C15 axial | 2.1
- 4: C5-C7-C8-N9 180°; C7-C8-N9-C10 169°; C8-N9-C10-C11 55°; N9 on C10 axial; C19 on C10 equatorial; C16 on C15 axial; N9 on C10 equatorial; C11 on C10 axial; C14 on C15 equatorial | 6.2